# Calculated geometry (isolated molecules, Å, at the energy minimum)

30
C9H13ClN4O3
C -2.1138 1.3710 2.1959
H 2.4917 -2.0987 0.2098
N 1.0258 -0.6520 -3.8625
C -0.0475 0.5309 1.2910
N -0.7162 -1.1202 -1.8923
Cl 1.4937 0.7017 3.5673
C -0.0927 0.4135 2.8346
C -1.1835 1.3716 3.3637
H -1.5735 -0.6653 -2.1782
O 2.0294 1.0666 -2.7649
N -2.3248 0.9061 0.0380
C 1.8801 -1.8623 -0.6575
H 1.1553 -2.6604 -0.8039
O -3.4974 1.3894 0.5944
H 1.6156 -0.5519 -4.6669
C 1.2065 0.1682 -2.8094
H 0.3584 -1.3987 -3.7757
H -0.3579 -0.6178 3.0601
H 0.6058 1.3620 1.0028
H -1.6241 1.0252 4.2939
O 0.4107 -0.6732 0.7507
N -3.3488 1.6724 1.9418
C 0.2983 -0.1095 -1.6144
H -0.9442 -1.6009 -1.0301
C 1.1907 -0.5343 -0.4432
H -0.1405 0.8617 -1.3643
H 1.9319 0.2544 -0.2946
C -1.4843 0.8964 1.0255
H 2.5217 -1.8116 -1.5354
H -0.7665 2.3657 3.5238
SMILES: C[C@H](O[C@H]1c2nonc2C[C@@H]1Cl)[C@H](N)C(N)=O